## Electron affinities of radicals (calculated, isolated molecules, 298.15 K, from a machine-learned potential, ±0.03 eV)

| radical | anion | electron affinity (eV) |
| --- | --- | --- |
| [O]CC(Br)C(F)(F)F | [O-]CC(Br)C(F)(F)F | 2.674 |
| [CH2]S(=O)(=O)C(=O)CCC(=O)C1CCC1 | [CH2-]S(=O)(=O)C(=O)CCC(=O)C1CCC1 | 2.814 |
| CS(=O)(=O)C(=O)[CH]CC(=O)C1CCC1 | CS(=O)(=O)C(=O)[CH-]CC(=O)C1CCC1 | 3.249 |